## Geometry (computed, isolated molecules, Å, at the energy minimum)

38
C11H19F2N3O3
H 0.9135 -0.8166 2.3422
C -1.1329 1.8562 0.1473
H -2.8933 3.0896 0.2927
H -1.0792 3.4150 -1.3505
H -0.9154 -2.3168 1.2513
H 0.8367 -1.6847 0.4955
C -1.5934 -1.5208 1.5829
H -3.1977 1.3989 -0.1278
H 1.7434 -1.8555 -2.5991
C -2.6115 2.0616 0.5221
H 1.4121 0.6811 0.2346
C 0.1034 -0.1027 2.5411
H -1.6418 1.8436 -1.9377
N -0.9961 -0.1908 1.5840
N 0.9466 -1.2706 -0.4223
C -0.7497 0.3524 0.2418
H 3.4973 -1.7253 -2.3041
H -1.9153 -1.7568 2.5963
O 2.3515 -1.3860 -0.6797
H 0.5208 0.8990 2.5571
H 1.2386 2.5257 -1.1868
H -0.2891 -0.3195 3.5332
H -1.4356 -0.1576 -0.4387
O 0.6909 0.5929 -1.6830
C 0.6536 0.1386 -0.3487
F 1.4722 -4.0574 -1.2040
H 0.6155 2.2487 -2.8223
C 2.6465 -3.5607 -1.6689
F 2.9065 -4.1708 -2.8546
C -0.9103 2.3387 -1.2961
O -2.8894 1.8413 1.8779
C -0.2925 2.6766 1.0322
H -2.4679 -1.5307 0.9353
H 3.4264 -3.8337 -0.9590
H -2.3944 1.0379 2.1089
C 2.5475 -2.0723 -1.8992
N 0.3981 3.3405 1.6809
C 0.4841 1.9911 -1.7746
SMILES: CN(C)[C@@H]1[C@@H](NOCC(F)F)OCC[C@@]1(C#N)CO

35
C10H21N3O
H 3.7533 -2.6938 -1.4819
H 4.3159 0.2904 -1.7088
C 1.8133 -0.0923 -0.8092
H -2.6318 0.2889 3.5258
C -3.7612 0.8020 0.6959
C 4.1829 -0.2009 -0.7328
N -1.7234 0.2994 3.0843
H 1.4766 2.5093 0.1607
H 4.1906 0.5634 0.0427
H 1.9900 -2.5748 -1.5592
H -3.4035 0.5490 -1.4486
H -4.4308 1.6503 0.5781
H -4.1145 0.1706 1.5120
H 2.9901 -1.6270 -2.6780
H -3.9910 -0.9597 -0.7177
N 2.9441 -0.9543 -0.6582
H 1.7926 0.3977 1.3441
H -1.9717 -1.0822 0.6888
H -0.7468 1.6611 2.0390
H -1.5988 -0.5976 2.6241
O 0.7512 1.8947 0.2872
C 0.5007 -0.5157 -0.2056
H -1.9875 1.9338 0.2075
H -0.9535 -1.0616 -1.6578
H 5.0275 -0.8680 -0.5682
C -1.9842 -0.2128 0.0230
C 1.2878 0.6050 0.4081
H 0.5513 -1.4428 0.3533
N -1.7071 1.3671 2.1442
C -2.2585 1.0852 0.8391
C -0.8016 -0.2650 -0.9229
H -0.7455 0.6739 -1.4775
H 1.7382 0.4766 -1.7401
C 2.9190 -2.0148 -1.6504
C -3.4135 -0.0551 -0.5408
SMILES: CN(C)[C@@H]1[C@@H](O)[C@H]1C[C@@H]1CC[C@H]1NN